**Computed bond strengths (gas phase, 298.15 K, ±2 kJ/mol)**

**CC(C)CC(=O)N(C)CBr**

bond: radicals formed, bond dissociation enthalpy (kJ/mol)
C-H: [CH2]C(C)CC(=O)N(C)CBr + [H], 426
C-H: C[C](C)CC(=O)N(C)CBr + [H], 405
C-H: CC(C)CC(=O)N(C)[CH]Br + [H], 404
C-H: [CH2]N(CBr)C(=O)CC(C)C + [H], 398
C-H: CC(C)[CH]C(=O)N(C)CBr + [H], 396
C-N: CC(C)C[C]=O + C[N]CBr, 387
C-N: C[N]C(=O)CC(C)C + [CH2]Br, 384
C-N: CC(C)CC(=O)[N]CBr + [CH3], 382
C-C: [CH3] + C[CH]CC(=O)N(C)CBr, 371
C-C: [CH2]C(C)C + CN([C]=O)CBr, 368
C-C: C[CH]C + [CH2]C(=O)N(C)CBr, 357
C-Br: [CH2]N(C)C(=O)CC(C)C + [Br], 271

**CC(C)CC(=O)N(C)CC#N**

C-C: [CH2]N(C)C(=O)CC(C)C + [C]#N, 458
C-H: [CH2]C(C)CC(=O)N(C)CC#N + [H], 426
C-H: C[C](C)CC(=O)N(C)CC#N + [H], 405
C-H: CC(C)[CH]C(=O)N(C)CC#N + [H], 397
C-H: [CH2]N(CC#N)C(=O)CC(C)C + [H], 395
C-N: CC(C)C[C]=O + C[N]CC#N, 381
C-N: CC(C)CC(=O)[N]CC#N + [CH3], 380
C-C: [CH3] + C[CH]CC(=O)N(C)CC#N, 371
C-C: [CH2]C(C)C + CN([C]=O)CC#N, 366
C-C: C[CH]C + [CH2]C(=O)N(C)CC#N, 357
C-H: CC(C)CC(=O)N(C)[CH]C#N + [H], 356
C-N: C[N]C(=O)CC(C)C + [CH2]C#N, 335

**CC(C)CC(=O)N(C)CC(C)(C)C**

C-H: [CH2]C(C)(C)CN(C)C(=O)CC(C)C + [H], 430
C-H: [CH2]C(C)CC(=O)N(C)CC(C)(C)C + [H], 425
C-H: C[C](C)CC(=O)N(C)CC(C)(C)C + [H], 406
C-H: CC(C)CC(=O)N(C)[CH]C(C)(C)C + [H], 404
C-H: CC(C)[CH]C(=O)N(C)CC(C)(C)C + [H], 396
C-H: [CH2]N(CC(C)(C)C)C(=O)CC(C)C + [H], 386
C-N: C[N]C(=O)CC(C)C + [CH2]C(C)(C)C, 377
C-N: CC(C)C[C]=O + C[N]CC(C)(C)C, 374
C-C: [CH3] + C[CH]CC(=O)N(C)CC(C)(C)C, 371
C-N: CC(C)CC(=O)[N]CC(C)(C)C + [CH3], 365
C-C: C[C](C)CN(C)C(=O)CC(C)C + [CH3], 363
C-C: [CH2]C(C)C + CN([C]=O)CC(C)(C)C, 359
C-C: C[CH]C + [CH2]C(=O)N(C)CC(C)(C)C, 356
C-C: [CH2]N(C)C(=O)CC(C)C + C[C](C)C, 329

**CC(C)CC(=O)N(C)CC(C)C**

C-H: [CH2]C(C)CN(C)C(=O)CC(C)C + [H], 427
C-H: [CH2]C(C)CC(=O)N(C)CC(C)C + [H], 426
C-H: C[C](C)CN(C)C(=O)CC(C)C + [H], 406
C-H: C[C](C)CC(=O)N(C)CC(C)C + [H], 405
C-H: CC(C)[CH]C(=O)N(C)CC(C)C + [H], 397
C-H: CC(C)[CH]N(C)C(=O)CC(C)C + [H], 393
C-H: [CH2]N(CC(C)C)C(=O)CC(C)C + [H], 384
C-N: C[N]C(=O)CC(C)C + [CH2]C(C)C, 378
C-N: CC(C)C[C]=O + C[N]CC(C)C, 378
C-C: [CH3] + C[CH]CC(=O)N(C)CC(C)C, 372
C-C: C[CH]CN(C)C(=O)CC(C)C + [CH3], 371
C-N: CC(C)C[N]C(=O)CC(C)C + [CH3], 369
C-C: [CH2]C(C)C + CC(C)CN(C)[C]=O, 358
C-C: C[CH]C + [CH2]C(=O)N(C)CC(C)C, 356
C-C: [CH2]N(C)C(=O)CC(C)C + C[CH]C, 336

**CC(C)CC(=O)N(C)CC(F)(F)F**

C-F: CC(C)CC(=O)N(C)C[C](F)F + [F], 533
C-H: [CH2]C(C)CC(=O)N(C)CC(F)(F)F + [H], 426
C-H: C[C](C)CC(=O)N(C)CC(F)(F)F + [H], 406
C-H: CC(C)CC(=O)N(C)[CH]C(F)(F)F + [H], 399
C-H: CC(C)[CH]C(=O)N(C)CC(F)(F)F + [H], 396
C-H: [CH2]N(CC(F)(F)F)C(=O)CC(C)C + [H], 390
C-C: [CH2]N(C)C(=O)CC(C)C + F[C](F)F, 380
C-N: C[N]C(=O)CC(C)C + [CH2]C(F)(F)F, 379
C-N: CC(C)C[C]=O + C[N]CC(F)(F)F, 379
C-N: CC(C)CC(=O)[N]CC(F)(F)F + [CH3], 375
C-C: [CH3] + C[CH]CC(=O)N(C)CC(F)(F)F, 372
C-C: [CH2]C(C)C + CN([C]=O)CC(F)(F)F, 365
C-C: C[CH]C + [CH2]C(=O)N(C)CC(F)(F)F, 356

**CC(C)CC(=O)N(C)CC(N)=O**

N-H: CC(C)CC(=O)N(C)CC([NH])=O + [H], 478
C-H: [CH2]C(C)CC(=O)N(C)CC(N)=O + [H], 426
C-N: CC(C)CC(=O)N(C)C[C]=O + [NH2], 423
C-H: C[C](C)CC(=O)N(C)CC(N)=O + [H], 404
C-H: CC(C)[CH]C(=O)N(C)CC(N)=O + [H], 395
C-H: [CH2]N(CC(N)=O)C(=O)CC(C)C + [H], 389
C-H: CC(C)CC(=O)N(C)[CH]C(N)=O + [H], 388
C-N: CC(C)CC(=O)[N]CC(N)=O + [CH3], 378
C-N: CC(C)C[C]=O + C[N]CC(N)=O, 377
C-C: [CH3] + C[CH]CC(=O)N(C)CC(N)=O, 372
C-N: C[N]C(=O)CC(C)C + [CH2]C(N)=O, 371
C-C: [CH2]C(C)C + CN([C]=O)CC(N)=O, 368
C-C: C[CH]C + [CH2]C(=O)N(C)CC(N)=O, 355
C-C: [CH2]N(C)C(=O)CC(C)C + N[C]=O, 340

**CC(C)CC(=O)N(C)CC1CC1**

C-H: CC(C)CC(=O)N(C)CC1[CH]C1 + [H], 455
C-H: CC(C)CC(=O)N(C)C[C]1CC1 + [H], 445
C-H: [CH2]C(C)CC(=O)N(C)CC1CC1 + [H], 425
C-H: C[C](C)CC(=O)N(C)CC1CC1 + [H], 405
C-H: CC(C)[CH]C(=O)N(C)CC1CC1 + [H], 396
C-H: CC(C)CC(=O)N(C)[CH]C1CC1 + [H], 388
C-H: [CH2]N(CC1CC1)C(=O)CC(C)C + [H], 383
C-C: [CH2]N(C)C(=O)CC(C)C + [CH]1CC1, 379
C-N: CC(C)C[C]=O + C[N]CC1CC1, 378
C-N: CC(C)CC(=O)[N]CC1CC1 + [CH3], 372
C-C: [CH3] + C[CH]CC(=O)N(C)CC1CC1, 371
C-N: C[N]C(=O)CC(C)C + [CH2]C1CC1, 365
C-C: [CH2]C(C)C + CN([C]=O)CC1CC1, 358
C-C: C[CH]C + [CH2]C(=O)N(C)CC1CC1, 356

**CC(C)CC(=O)N(C)CC=O**

C-H: [CH2]C(C)CC(=O)N(C)CC=O + [H], 426
C-H: C[C](C)CC(=O)N(C)CC=O + [H], 405
C-H: CC(C)[CH]C(=O)N(C)CC=O + [H], 397
C-H: [CH2]N(CC=O)C(=O)CC(C)C + [H], 390
C-N: CC(C)C[C]=O + C[N]CC=O, 382
C-H: CC(C)CC(=O)N(C)C[C]=O + [H], 374
C-N: CC(C)CC(=O)[N]CC=O + [CH3], 373
C-C: [CH3] + C[CH]CC(=O)N(C)CC=O, 371
C-C: [CH2]C(C)C + CN([C]=O)CC=O, 365
C-C: C[CH]C + [CH2]C(=O)N(C)CC=O, 357
C-N: C[N]C(=O)CC(C)C + [CH2]C=O, 345
C-H: CC(C)CC(=O)N(C)[CH]C=O + [H], 344
C-C: [CH2]N(C)C(=O)CC(C)C + [CH]=O, 314